Electron affinities of radicals (computed, isolated molecules, 298.15 K, from a machine-learned potential, ±0.03 eV)

radical: anion | electron affinity (eV)
COC(Cc1ccc2c(c1)SCCC2)Cc1cccc(C[O])n1: COC(Cc1ccc2c(c1)SCCC2)Cc1cccc(C[O-])n1 | 2.559